Relaxed molecules: calculated positions (Å); atoms in the order of the SMILES, hydrogens last

C=Cc1ccc(C(F)(F)F)[nH]1:

{"atoms": ["C", "C", "C", "C", "C", "C", "C", "F", "F", "F", "N", "H", "H", "H", "H", "H", "H"],
 "positions": [[0.82, 0.54, -2.86], [-0.05, -0.29, -2.28], [-0.3, -0.4, -0.85], [-1.16, -1.24, -0.18], [-1.05, -0.98, 1.2], [-0.11, 0.02, 1.33], [0.4, 0.7, 2.55], [1.38, 1.56, 2.22], [0.9, -0.16, 3.44], [-0.55, 1.4, 3.18], [0.33, 0.37, 0.09], [1.44, 1.23, -2.29], [0.95, 0.56, -3.93], [-0.64, -0.95, -2.89], [-1.81, -1.97, -0.65], [-1.57, -1.46, 2.01], [1.03, 1.07, -0.09]]}

Angles: C1–C2–C3 126°, C2–C3–C4 129°, C2–C3–N11 124°, C4–C3–N11 107°, C3–C4–C5 108°, C4–C5–C6 106°, C5–C6–C7 130°, C5–C6–N11 109°, C7–C6–N11 121°, C6–C7–F8 110°, C6–C7–F9 112°, C6–C7–F10 112°, F8–C7–F9 108°, F8–C7–F10 107°, F9–C7–F10 107°, C3–N11–C6 109°

Cl[C@H](c1ccccc1)c1cccs1:

{"atoms": ["Cl", "C", "C", "C", "C", "C", "C", "C", "C", "C", "C", "C", "S", "H", "H", "H", "H", "H", "H", "H", "H", "H"],
 "positions": [[1.73, -2.12, -0.74], [0.3, -1.02, -0.88], [0.74, 0.4, -0.68], [1.06, 0.87, 0.59], [1.46, 2.18, 0.78], [1.53, 3.05, -0.31], [1.21, 2.59, -1.58], [0.82, 1.27, -1.77], [-0.78, -1.46, 0.06], [-0.89, -2.61, 0.79], [-2.11, -2.68, 1.52], [-2.9, -1.58, 1.33], [-2.16, -0.46, 0.27], [-0.03, -1.15, -1.91], [1.0, 0.19, 1.44], [1.71, 2.54, 1.77], [1.84, 4.08, -0.17], [1.26, 3.26, -2.43], [0.57, 0.91, -2.76], [-0.13, -3.37, 0.8], [-2.38, -3.5, 2.16], [-3.86, -1.37, 1.76]]}

Angles: Cl1–C2–C3 109°, Cl1–C2–C9 110°, C3–C2–C9 114°, C2–C3–C4 121°, C2–C3–C8 120°, C4–C3–C8 119°, C3–C4–C5 121°, C4–C5–C6 120°, C5–C6–C7 120°, C6–C7–C8 120°, C3–C8–C7 120°, C2–C9–C10 130°, C2–C9–S13 119°, C10–C9–S13 111°, C9–C10–C11 113°, C10–C11–C12 113°, C11–C12–S13 111°, C9–S13–C12 92°

C2 [C@H]: H14, C3, C9 anticlockwise seen from Cl1

COCC[C@H](CCO)OC(C)=O:

{"atoms": ["C", "O", "C", "C", "C", "C", "C", "O", "O", "C", "C", "O", "H", "H", "H", "H", "H", "H", "H", "H", "H", "H", "H", "H", "H", "H", "H", "H"],
 "positions": [[-3.83, -2.46, -0.06], [-3.12, -1.37, 0.49], [-1.81, -1.29, -0.02], [-1.13, -0.11, 0.63], [0.21, 0.21, 0.0], [1.26, -0.87, 0.21], [2.61, -0.56, -0.42], [2.53, -0.41, -1.82], [0.66, 1.43, 0.64], [1.27, 2.35, -0.12], [1.65, 3.56, 0.68], [1.5, 2.21, -1.3], [-4.82, -2.46, 0.38], [-3.92, -2.36, -1.15], [-3.33, -3.41, 0.16], [-1.85, -1.16, -1.11], [-1.28, -2.23, 0.18], [-1.0, -0.31, 1.7], [-1.78, 0.75, 0.53], [0.09, 0.41, -1.06], [0.88, -1.8, -0.23], [1.39, -1.04, 1.28], [3.29, -1.4, -0.24], [3.05, 0.32, 0.04], [2.18, 0.48, -1.99], [1.67, 4.42, 0.03], [0.98, 3.7, 1.52], [2.66, 3.4, 1.07]]}

Angles: C1–O2–C3 112°, O2–C3–C4 108°, C3–C4–C5 113°, C4–C5–C6 114°, C4–C5–O9 106°, C6–C5–O9 109°, C5–C6–C7 114°, C6–C7–O8 112°, C5–O9–C10 118°, O9–C10–C11 112°, O9–C10–O12 124°, C11–C10–O12 124°

C5 [C@H]: H20, C6, O9 anticlockwise seen from C4

CC(C)(C)C[C@H](CO)C(=O)O:

{"atoms": ["C", "C", "C", "C", "C", "C", "C", "O", "C", "O", "O", "H", "H", "H", "H", "H", "H", "H", "H", "H", "H", "H", "H", "H", "H", "H", "H"],
 "positions": [[1.84, -0.32, 0.96], [1.17, 0.55, -0.1], [1.51, 0.03, -1.5], [1.71, 1.97, 0.01], [-0.35, 0.63, 0.13], [-1.1, -0.65, 0.51], [-1.11, -1.76, -0.54], [-1.52, -1.31, -1.81], [-2.53, -0.26, 0.82], [-3.47, -0.43, 0.08], [-2.66, 0.33, 2.02], [2.92, -0.26, 0.86], [1.56, -1.37, 0.86], [1.57, 0.01, 1.97], [2.59, 0.05, -1.64], [1.17, -0.99, -1.67], [1.05, 0.66, -2.26], [1.21, 2.63, -0.69], [2.78, 1.99, -0.2], [1.56, 2.37, 1.02], [-0.53, 1.35, 0.94], [-0.82, 1.05, -0.77], [-0.68, -1.05, 1.44], [-1.76, -2.57, -0.19], [-0.11, -2.17, -0.65], [-2.43, -1.02, -1.71], [-3.59, 0.57, 2.1]]}

Angles: C1–C2–C3 110°, C1–C2–C4 109°, C1–C2–C5 111°, C3–C2–C4 108°, C3–C2–C5 112°, C4–C2–C5 107°, C2–C5–C6 119°, C5–C6–C7 116°, C5–C6–C9 107°, C7–C6–C9 109°, C6–C7–O8 113°, C6–C9–O10 125°, C6–C9–O11 113°, O10–C9–O11 122°

C6 [C@H]: H23, C7, C9 anticlockwise seen from C5

CC(=O)O[C@H](CCN)[C@@H]1CO1:

{"atoms": ["C", "C", "O", "O", "C", "C", "C", "N", "C", "C", "O", "H", "H", "H", "H", "H", "H", "H", "H", "H", "H", "H", "H", "H"],
 "positions": [[-1.71, 0.7, 2.42], [-1.43, 0.33, 0.99], [-2.24, -0.11, 0.21], [-0.14, 0.54, 0.7], [0.28, 0.33, -0.66], [1.07, -0.96, -0.76], [0.23, -2.2, -0.48], [-0.85, -2.32, -1.46], [1.12, 1.51, -1.07], [1.79, 2.38, -0.1], [0.6, 2.8, -0.77], [-1.09, 0.11, 3.08], [-2.76, 0.52, 2.63], [-1.47, 1.75, 2.57], [-0.6, 0.29, -1.29], [1.47, -1.04, -1.78], [1.91, -0.91, -0.07], [0.87, -3.07, -0.57], [-0.13, -2.17, 0.56], [-1.21, -3.27, -1.46], [-1.62, -1.72, -1.19], [1.55, 1.42, -2.06], [2.69, 2.9, -0.4], [1.67, 2.18, 0.95]]}

Angles: C1–C2–O3 125°, C1–C2–O4 110°, O3–C2–O4 124°, C2–O4–C5 118°, O4–C5–C6 110°, O4–C5–C9 108°, C6–C5–C9 111°, C5–C6–C7 113°, C6–C7–N8 111°, C5–C9–C10 123°, C5–C9–O11 117°, C10–C9–O11 59°, C9–C10–O11 59°, C9–O11–C10 62°

C5 [C@H]: H15, C6, C9 anticlockwise seen from O4

CC(C)[C@@H]1C=C[C@@H](C(N)=O)C=C1:

{"atoms": ["C", "C", "C", "C", "C", "C", "C", "C", "N", "O", "C", "C", "H", "H", "H", "H", "H", "H", "H", "H", "H", "H", "H", "H", "H", "H", "H"],
 "positions": [[0.87, -1.31, 2.01], [-0.6, -0.94, 1.84], [-1.47, -2.19, 1.83], [-0.83, -0.07, 0.58], [-0.41, -0.75, -0.68], [0.5, -0.27, -1.53], [1.19, 1.05, -1.35], [1.0, 2.01, -2.52], [-0.16, 1.87, -3.21], [1.82, 2.87, -2.78], [0.74, 1.76, -0.1], [-0.17, 1.27, 0.74], [1.5, -0.42, 2.04], [1.02, -1.86, 2.94], [1.21, -1.94, 1.19], [-0.9, -0.33, 2.69], [-1.17, -2.88, 1.04], [-1.39, -2.73, 2.77], [-2.53, -1.94, 1.67], [-1.92, 0.1, 0.53], [-0.86, -1.71, -0.9], [0.77, -0.84, -2.41], [2.28, 0.9, -1.3], [-0.86, 1.23, -2.89], [-0.39, 2.56, -3.9], [1.19, 2.73, 0.09], [-0.44, 1.84, 1.62]]}

Angles: C1–C2–C3 111°, C1–C2–C4 112°, C3–C2–C4 112°, C2–C4–C5 113°, C2–C4–C12 110°, C5–C4–C12 112°, C4–C5–C6 124°, C5–C6–C7 124°, C6–C7–C8 114°, C6–C7–C11 112°, C8–C7–C11 108°, C7–C8–N9 116°, C7–C8–O10 122°, N9–C8–O10 123°, C7–C11–C12 124°, C4–C12–C11 124°

C7 [C@@H]: H23, C8, C11 clockwise seen from C6